**Computed deprotonation enthalpies (gas phase, 298.15 K, ±2 kJ/mol)**

**CC(=O)ONC[SiH3]**

ion formed	atom	deprotonation enthalpy (kJ/mol)
[CH2-]C(=O)ONC[SiH3]	C	1518
CC(=O)O[N-]C[SiH3]	N	1529

**CC(=O)ONCc1ccc(C#N)cc1**

ion formed	atom	deprotonation enthalpy (kJ/mol)
[CH2-]C(=O)ONCc1ccc(C#N)cc1	C	1494
CC(=O)O[N-]Cc1ccc(C#N)cc1	N	1500

**CC(=O)ONCc1ccc(Cl)cc1**

ion formed	atom	deprotonation enthalpy (kJ/mol)
[CH2-]C(=O)ONCc1ccc(Cl)cc1	C	1509
CC(=O)O[N-]Cc1ccc(Cl)cc1	N	1523

**CC(=O)ONCc1ccc(N)cc1**

ion formed	atom	deprotonation enthalpy (kJ/mol)
CC(=O)ONCc1ccc([NH-])cc1	N	1511
[CH2-]C(=O)ONCc1ccc(N)cc1	C	1527
CC(=O)O[N-]Cc1ccc(N)cc1	N	1549

**CC(=O)ONCc1ccc([N+](=O)[O-])cc1**

ion formed	atom	deprotonation enthalpy (kJ/mol)
[CH2-]C(=O)ONCc1ccc([N+](=O)[O-])cc1	C	1492
CC(=O)O[N-]Cc1ccc([N+](=O)[O-])cc1	N	1494

**CC(=O)ONCc1ccco1**

ion formed	atom	deprotonation enthalpy (kJ/mol)
[CH2-]C(=O)ONCc1ccco1	C	1526
CC(=O)O[N-]Cc1ccco1	N	1539

**CC(=O)ONCc1cccs1**

ion formed	atom	deprotonation enthalpy (kJ/mol)
[CH2-]C(=O)ONCc1cccs1	C	1519
CC(=O)O[N-]Cc1cccs1	N	1531

**CC(=O)ONCc1ccncc1**

ion formed	atom	deprotonation enthalpy (kJ/mol)
[CH2-]C(=O)ONCc1ccncc1	C	1505
CC(=O)O[N-]Cc1ccncc1	N	1515

**CCCNOC(C)=O**

ion formed	atom	deprotonation enthalpy (kJ/mol)
[CH2-]C(=O)ONCCC	C	1529
CCC[N-]OC(C)=O	N	1552

**COCCNOC(C)=O**

ion formed	atom	deprotonation enthalpy (kJ/mol)
[CH2-]C(=O)ONCCOC	C	1524
COCC[N-]OC(C)=O	N	1546

**CC(C)(C)CO**

ion formed	atom	deprotonation enthalpy (kJ/mol)
CC(C)(C)C[O-]	O	1565

**CC(C)CO**

ion formed	atom	deprotonation enthalpy (kJ/mol)
CC(C)C[O-]	O	1573